Enthalpies of isomers, computed (gas phase, 298.15 K):

C9H8FNO3 (±0.03 eV):

isomer: ΔH relative to the lowest isomer listed (eV)
O=C(CF)O/N=C/Oc1ccccc1: 3.492
CC(=O)Nc1cc(F)ccc1C(=O)O: 0.000
O=C(Cc1ccc(F)cc1)C[N+](=O)[O-]: 4.187

C6H10O2 (±0.016 eV):

C=C[C@@H]1C[C@H](O)CO1: 0.621
C=C[C@@H](C)O/C=C\O: 1.138
C=CCOCC(C)=O: 0.785
O=C(CO)CC1CC1: 0.594
COC(=O)[C@@H]1C[C@H]1C: 0.000
CC(=O)/C=C/[C@@H](C)O: 0.086

C4H10O2SSi (±0.008 eV):

C/C(=C/[SiH3])S(C)(=O)=O: 0.000
C/C(=C\[SiH3])S(C)(=O)=O: 0.024

C20H27N3O (±0.015 eV):

C#C[C@@](C)(Cc1c[nH]c(C(N)=O)n1)[C@@]12CCC[C@@H]1CC[C@H]1CC[C@H]12: 0.000
C#C[C@@](C)(Cc1c[nH]c(C(N)=O)n1)[C@@]12CCC[C@H]1CC[C@@H]1CC[C@@H]12: 0.308
C#C[C@@](C)(Cc1c[nH]c(C(N)=O)n1)[C@@]12CCC[C@H]1CC[C@@H]1CC[C@H]12: 0.651
C#C[C@@](C)(Cc1c[nH]c(C(N)=O)n1)[C@@]12CCC[C@@H]1CC[C@H]1CC[C@@H]12: 0.049